## Conformers, calculated (isolated molecules, atoms numbered as in the SMILES, hydrogens last, ±0.004 eV)

### CC(=O)NC[C@@]1(COc2ccccc2)CCCSCC1

conformer,shape,energy above the lowest (eV)
1,C1-C2-N4-C5 175°; C2-N4-C5-C6 104°; N4-C5-C6-C7 50°; C5-C6-C7-O8 52°; C6-C7-O8-C9 180°,0.000
2,C1-C2-N4-C5 176°; C2-N4-C5-C6 103°; N4-C5-C6-C7 50°; C5-C6-C7-O8 51°; C6-C7-O8-C9 177°,0.001
3,C1-C2-N4-C5 177°; C2-N4-C5-C6 103°; N4-C5-C6-C7 48°; C5-C6-C7-O8 51°; C6-C7-O8-C9 -179°,0.002
4,C1-C2-N4-C5 -177°; C2-N4-C5-C6 -102°; N4-C5-C6-C7 177°; C5-C6-C7-O8 62°; C6-C7-O8-C9 179°,0.091
5,C1-C2-N4-C5 175°; C2-N4-C5-C6 102°; N4-C5-C6-C7 180°; C5-C6-C7-O8 -62°; C6-C7-O8-C9 -179°,0.138

### CC(=O)NC[C@@]1(N)CC[C@@H]1N(N)CCO

conformer,shape,energy above the lowest (eV)
1,C1-C2-N4-C5 -174°; C2-N4-C5-C6 -95°; N4-C5-C6-N7 -180°; C5-C6-N7-H22 -75°; C9-C10-N11-N12 -160°; hydrogen bond N12-H···O3 2.25 Å,0.000
2,C1-C2-N4-C5 174°; C2-N4-C5-C6 -105°; N4-C5-C6-N7 -64°; C5-C6-N7-H22 -76°; C9-C10-N11-N12 62°,0.054
3,C1-C2-N4-C5 171°; C2-N4-C5-C6 -111°; N4-C5-C6-N7 -59°; C5-C6-N7-H22 -75°; C9-C10-N11-N12 -172°,0.068
4,C1-C2-N4-C5 -168°; C2-N4-C5-C6 89°; N4-C5-C6-N7 -50°; C5-C6-N7-H22 -44°; C9-C10-N11-N12 -39°,0.229
5,C1-C2-N4-C5 -175°; C2-N4-C5-C6 -102°; N4-C5-C6-N7 -180°; C5-C6-N7-H22 -78°; C9-C10-N11-N12 46°; hydrogen bond N12-H···O15 2.10 Å,0.264

### CC(=O)NC[C@@]12CC[C@H]1C[C@@H](C(F)F)CCN2

conformer,shape,energy above the lowest (eV)
1,C1-C2-N4-C5 175°; C2-N4-C5-C6 -110°; N4-C5-C6-C7 74°; C10-C11-C12-F13 -56°,0.000
2,C1-C2-N4-C5 178°; C2-N4-C5-C6 99°; N4-C5-C6-C7 74°; C10-C11-C12-F13 -57°,0.009
3,C1-C2-N4-C5 173°; C2-N4-C5-C6 -113°; N4-C5-C6-C7 72°; C10-C11-C12-F13 -172°,0.027
4,C1-C2-N4-C5 176°; C2-N4-C5-C6 -117°; N4-C5-C6-C7 72°; C10-C11-C12-F13 -172°,0.029
5,C1-C2-N4-C5 180°; C2-N4-C5-C6 110°; N4-C5-C6-C7 75°; C10-C11-C12-F13 -173°,0.073

### CC(=O)NC[C@@H]1C[C@H](C(N)=O)CCC[C@@H]1N

conformer,shape,energy above the lowest (eV)
1,C1-C2-N4-C5 173°; C2-N4-C5-C6 -108°; N4-C5-C6-C7 56°; C7-C8-C9-N10 91°; C8-C9-N10-H27 -167°; hydrogen bond N4-H···N16 2.25 Å,0.000
2,C1-C2-N4-C5 176°; C2-N4-C5-C6 -79°; N4-C5-C6-C7 -68°; C7-C8-C9-N10 -165°; C8-C9-N10-H27 14°,0.047
3,C1-C2-N4-C5 -177°; C2-N4-C5-C6 84°; N4-C5-C6-C7 174°; C7-C8-C9-N10 -35°; C8-C9-N10-H27 177°,0.059
4,C1-C2-N4-C5 176°; C2-N4-C5-C6 -79°; N4-C5-C6-C7 -62°; C7-C8-C9-N10 137°; C8-C9-N10-H27 176°,0.061
5,C1-C2-N4-C5 -177°; C2-N4-C5-C6 134°; N4-C5-C6-C7 -154°; C7-C8-C9-N10 99°; C8-C9-N10-H27 -7°; hydrogen bond N4-H···N16 2.20 Å,0.065

### CC(=O)NC[C@@H]1C[C@@](C=O)(C(N)=O)N[C@H](C)S1

conformer,shape,energy above the lowest (eV)
1,C1-C2-N4-C5 180°; C2-N4-C5-C6 99°; N4-C5-C6-C7 -63°; C7-C8-C9-O10 -113°; C7-C8-C11-N12 154°; C5 on C6 equatorial; C9 on C8 equatorial; C11 on C8 axial; C16 on C15 equatorial,0.000
2,C1-C2-N4-C5 179°; C2-N4-C5-C6 104°; N4-C5-C6-C7 60°; C7-C8-C9-O10 -109°; C7-C8-C11-N12 152°; C5 on C6 equatorial; C9 on C8 equatorial; C11 on C8 axial; C16 on C15 equatorial,0.088
3,C1-C2-N4-C5 -177°; C2-N4-C5-C6 79°; N4-C5-C6-C7 -171°; C7-C8-C9-O10 -119°; C7-C8-C11-N12 137°,0.111
4,C1-C2-N4-C5 177°; C2-N4-C5-C6 97°; N4-C5-C6-C7 -74°; C7-C8-C9-O10 -119°; C7-C8-C11-N12 136°; hydrogen bond N14-H···O10 2.10 Å,0.139
5,C1-C2-N4-C5 179°; C2-N4-C5-C6 -99°; N4-C5-C6-C7 56°; C7-C8-C9-O10 67°; C7-C8-C11-N12 -51°; C5 on C6 equatorial; C9 on C8 equatorial; C11 on C8 axial; C16 on C15 equatorial; hydrogen bond N12-H···O10 2.23 Å,0.186

### CC(=O)NC[C@@H]1C[C@](C=O)(C(N)=O)N[C@H](C)S1

conformer,shape,energy above the lowest (eV)
1,C1-C2-N4-C5 -177°; C2-N4-C5-C6 76°; N4-C5-C6-C7 -173°; C7-C8-C9-O10 134°; C7-C8-C11-N12 -151°; C5 on C6 equatorial; C9 on C8 axial; C11 on C8 equatorial; C16 on C15 equatorial,0.000
2,C1-C2-N4-C5 178°; C2-N4-C5-C6 99°; N4-C5-C6-C7 -66°; C7-C8-C9-O10 -10°; C7-C8-C11-N12 39°; hydrogen bond N12-H···O3 1.89 Å; hydrogen bond N14-H···O13 2.03 Å,0.015
3,C1-C2-N4-C5 11°; C2-N4-C5-C6 104°; N4-C5-C6-C7 -61°; C7-C8-C9-O10 -36°; C7-C8-C11-N12 78°; C5 on C6 equatorial; C9 on C8 axial; C11 on C8 equatorial; C16 on C15 equatorial; hydrogen bond N12-H···O10 2.26 Å,0.095
4,C1-C2-N4-C5 -6°; C2-N4-C5-C6 -89°; N4-C5-C6-C7 -52°; C7-C8-C9-O10 116°; C7-C8-C11-N12 -134°; hydrogen bond N4-H···O13 2.25 Å; hydrogen bond N14-H···O10 2.10 Å,0.105
5,C1-C2-N4-C5 5°; C2-N4-C5-C6 -148°; N4-C5-C6-C7 70°; C7-C8-C9-O10 124°; C7-C8-C11-N12 -147°,0.107